Geometry, computed (gas phase, Å, at the energy minimum)

**CCN1CC[C@@H](N(C)COC2(Br)CC2)[C@@H](N)[C@H]2CC[C@@H]21, C15H28BrN3O**

Rotational constants (GHz): 0.451, 0.154, 0.138

48
CCN1CC[C@@H](N(C)COC2(Br)CC2)[C@@H](N)[C@H]2CC[C@@H]21 C15H28BrN3O
C 0.06 -3.77 3.50
C 0.80 -2.46 3.24
N 0.51 -1.91 1.92
C 1.61 -1.04 1.50
C 1.41 -0.36 0.15
C 0.80 1.05 0.22
N 1.20 1.86 -0.93
C 0.85 3.27 -0.84
C 1.22 1.35 -2.23
O -0.08 1.44 -2.91
C -0.14 0.73 -4.06
Br -0.23 -1.20 -3.79
C -0.95 1.27 -5.18
C 0.56 1.20 -5.29
C -0.71 1.04 0.54
N -1.58 0.54 -0.52
C -0.94 0.27 1.82
C -2.36 0.06 2.38
C -1.91 -1.35 2.84
C -0.80 -1.27 1.77
H 0.31 -4.16 4.48
H 0.35 -4.51 2.75
H -1.02 -3.64 3.45
H 1.87 -2.66 3.27
H 0.60 -1.74 4.05
H 1.82 -0.26 2.26
H 2.49 -1.67 1.45
H 2.40 -0.24 -0.30
H 0.84 -1.01 -0.51
H 1.28 1.54 1.08
H -0.21 3.47 -1.01
H 1.12 3.64 0.15
H 1.43 3.82 -1.58
H 1.91 1.92 -2.85
H 1.51 0.30 -2.23
H -1.39 2.25 -5.01
H -1.54 0.58 -5.76
H 1.11 2.13 -5.20
H 0.98 0.46 -5.96
H -1.01 2.08 0.72
H -1.31 -0.41 -0.78
H -1.45 1.09 -1.35
H -0.29 0.66 2.62
H -3.07 0.00 1.56
H -2.71 0.75 3.14
H -2.63 -2.16 2.77
H -1.51 -1.31 3.85
H -1.24 -1.62 0.84

**CCN1CC[C@@H](Oc2ccccc2NO)C[C@H](F)C1, C14H21FN2O2**

Rotational constants (GHz): 0.546, 0.301, 0.241

40
CCN1CC[C@@H](Oc2ccccc2NO)C[C@H](F)C1 C14H21FN2O2
C -1.15 -0.58 3.28
C -1.85 0.43 2.40
N -1.03 0.91 1.28
C 0.20 1.52 1.76
C 1.04 2.16 0.66
C 1.12 1.30 -0.59
O 1.59 0.02 -0.14
C 1.62 -0.98 -1.08
C 2.53 -0.98 -2.13
C 2.52 -2.03 -3.04
C 1.61 -3.07 -2.89
C 0.71 -3.07 -1.83
C 0.71 -2.02 -0.92
N -0.14 -1.98 0.20
O -1.40 -2.58 -0.08
C -0.20 1.19 -1.39
C -1.33 2.07 -0.95
F -0.97 3.42 -1.11
C -1.83 1.84 0.49
H -0.71 -1.39 2.69
H -0.36 -0.14 3.88
H -1.87 -1.02 3.97
H -2.18 1.28 3.02
H -2.74 -0.02 1.97
H 0.79 0.74 2.24
H -0.02 2.29 2.53
H 0.65 3.14 0.39
H 2.05 2.30 1.04
H 1.88 1.73 -1.25
H 3.23 -0.16 -2.22
H 3.23 -2.04 -3.86
H 1.60 -3.88 -3.60
H -0.01 -3.87 -1.72
H -0.34 -1.02 0.47
H -1.46 -3.28 0.57
H -0.56 0.16 -1.35
H -0.00 1.40 -2.44
H -2.17 1.93 -1.63
H -2.83 1.42 0.43
H -1.92 2.82 0.97

**CCN1CCC[C@@H]1Br, C6H12BrN**

Rotational constants (GHz): 1.563, 1.273, 0.846

20
CCN1CCC[C@@H]1Br C6H12BrN
C 1.08 0.24 2.37
C 1.41 0.10 0.90
N 0.26 -0.31 0.10
C 0.53 -0.55 -1.31
C -0.85 -0.54 -1.98
C -1.83 -0.22 -0.84
C -0.93 0.38 0.21
Br -0.72 2.42 -0.26
H 0.40 1.07 2.55
H 1.99 0.44 2.93
H 0.63 -0.67 2.76
H 2.18 -0.66 0.75
H 1.80 1.05 0.51
H 1.17 0.25 -1.71
H 1.06 -1.50 -1.42
H -1.08 -1.50 -2.45
H -0.89 0.23 -2.75
H -2.63 0.45 -1.13
H -2.26 -1.13 -0.43
H -1.31 0.47 1.22

**CCN1CCC[C@@]2(O[C@@H]3CCc4nncnc4C3)C[C@@H]12, C15H22N4O**

Rotational constants (GHz): 0.834, 0.176, 0.160

42
CCN1CCC[C@@]2(O[C@@H]3CCc4nncnc4C3)C[C@@H]12 C15H22N4O
C -2.61 4.00 -1.03
C -2.54 2.58 -0.50
N -1.21 2.20 -0.06
C -0.76 2.97 1.09
C 0.59 2.48 1.59
C 0.47 1.07 2.15
C -0.26 0.15 1.18
O 0.39 -1.05 0.87
C 1.60 -0.90 0.13
C 1.34 -0.70 -1.36
C 0.47 -1.82 -1.91
C 0.96 -3.18 -1.48
N 0.50 -4.23 -2.16
N 0.89 -5.45 -1.80
C 1.72 -5.56 -0.77
N 2.23 -4.56 -0.04
C 1.84 -3.34 -0.40
C 2.39 -2.17 0.36
C -1.75 0.03 1.32
C -1.14 0.78 0.14
H -1.85 4.16 -1.79
H -2.48 4.74 -0.24
H -3.59 4.18 -1.48
H -2.82 1.88 -1.29
H -3.28 2.44 0.31
H -0.69 4.02 0.79
H -1.50 2.93 1.92
H 1.28 2.50 0.75
H 0.97 3.17 2.35
H -0.06 1.10 3.10
H 1.45 0.65 2.35
H 2.17 -0.05 0.52
H 2.31 -0.70 -1.87
H 0.88 0.27 -1.55
H 0.43 -1.80 -3.00
H -0.55 -1.71 -1.55
H 2.01 -6.56 -0.51
H 3.42 -2.02 0.03
H 2.42 -2.42 1.41
H -2.21 0.60 2.12
H -2.19 -0.93 1.11
H -1.21 0.23 -0.79